# Geometry, calculated (gas phase, Å, at the energy minimum)

37
C13H22OS
H -1.546 -2.190 1.517
H -0.302 -0.313 2.530
H -0.155 5.661 0.636
H 1.250 -5.287 0.889
O 1.083 4.225 -1.022
H -0.521 -3.791 0.031
H -1.573 0.344 -2.098
H -0.266 1.973 1.499
C 1.909 -4.464 1.161
C 0.043 -0.743 1.587
S 1.742 -3.106 -0.009
H -0.860 4.233 1.438
H -1.668 4.935 0.049
C -0.050 -2.811 0.128
H -0.375 2.413 -2.780
C -0.491 -1.927 -1.037
H 1.702 -4.146 2.180
C -0.431 0.117 0.420
H -1.531 0.130 0.428
C -0.452 -2.178 1.461
C -0.689 4.729 0.483
C -0.478 0.368 -2.077
H -0.090 -2.782 2.294
C -0.431 2.419 -0.626
H 1.104 -0.496 -0.928
C 0.061 1.554 0.544
H -0.135 -0.061 -3.021
H -1.526 2.453 -0.577
H 1.156 1.560 0.547
H 1.136 -0.737 1.611
H 2.940 -4.805 1.106
C 0.002 1.809 -1.953
H 1.092 1.847 -2.012
C 0.087 3.835 -0.452
H -0.158 -2.362 -1.981
H -1.586 -1.915 -1.054
C 0.006 -0.490 -0.914
SMILES: CS[C@H]1CC[C@H]2C[C@@H](C(C)=O)CC[C@@H]2C1

37
C13H22OS
H 1.829 0.384 -1.755
H -2.446 1.067 -1.179
H -4.972 -2.190 -0.412
H 5.561 0.768 -1.401
C 2.525 0.575 0.299
H 2.406 1.664 0.287
H 1.743 -1.095 -0.806
H -1.955 -0.370 2.251
C -5.255 -1.142 -0.489
C -0.238 -0.254 0.945
C -1.701 0.034 1.269
H -0.014 1.364 -0.426
H 0.444 -0.092 2.982
H 4.826 2.140 -0.542
C 4.627 1.195 -1.049
H -0.653 -1.387 -1.555
H 3.971 1.415 -1.891
C 0.697 0.320 2.003
C -2.271 -0.013 -1.170
H 2.814 0.469 2.433
H -6.307 -1.043 -0.233
C 2.158 0.035 1.676
C 1.587 -0.012 -0.766
H -2.543 -1.635 0.217
H -2.920 -0.449 -1.931
H 0.536 1.402 2.065
C -0.810 -0.304 -1.499
H 2.342 -1.041 1.685
S -4.336 -0.147 0.697
C -2.636 -0.544 0.211
H -0.560 0.102 -2.482
C 0.125 0.274 -0.443
H -1.851 1.118 1.319
O 4.528 -0.725 0.353
C 3.957 0.252 -0.081
H -0.100 -1.344 0.926
H -5.110 -0.792 -1.508
SMILES: CS[C@H]1CC[C@@H]2C[C@H](C(C)=O)CC[C@H]2C1

48
C17H29NS
C -0.481 1.655 -1.530
H -1.262 1.065 0.912
H -1.219 -1.994 4.496
H -1.633 -0.315 -0.101
C 0.434 0.668 -4.888
C -0.134 -0.254 6.567
C 2.405 0.263 0.623
N 0.138 -0.420 -5.811
H 2.339 -0.672 0.061
C 1.478 1.281 -0.048
H 0.534 -0.259 -6.728
H -0.770 2.586 -1.047
H 0.271 -1.562 1.051
C 2.136 -0.014 2.106
H 2.658 0.722 2.721
H 0.007 -0.452 -3.130
H -0.439 0.443 7.344
H 3.439 0.596 0.522
H 1.489 0.684 -4.617
H -1.664 -1.426 -6.249
H 1.345 -1.023 4.318
H 0.162 1.656 -5.291
C 0.193 0.664 -0.627
C -0.591 -1.784 3.631
H -1.940 -2.096 1.922
H 1.227 2.095 0.640
H -2.057 -0.513 2.698
C 0.662 -0.003 2.497
C 0.415 -0.652 3.884
C -1.735 -0.245 -4.390
H -2.573 0.448 -4.322
H 0.331 1.040 2.545
C -0.763 1.517 -2.829
H 2.013 1.741 -0.881
H -1.263 2.344 -3.327
C -0.273 -0.727 1.511
H -2.037 -1.173 -3.908
H 0.501 -0.207 -1.211
C -1.365 -1.308 2.408
C -0.474 0.339 -3.701
H -0.806 -1.110 6.579
H 0.885 -0.582 6.767
C -1.324 -0.470 -5.855
H 2.564 -0.988 2.360
C -0.817 0.189 0.424
S -0.215 0.628 5.000
H -1.745 0.326 -6.481
H -0.046 -2.700 3.385
SMILES: CS[C@H]1CC[C@H]2C[C@@H](/C=C\[C@H]3CCNC3)CCC[C@@H]21